Conformers, computed (gas phase, atoms numbered as in the SMILES, hydrogens last, ±0.4 kJ/mol):

**NC(=O)[C@]12CNCCC[C@H]1OCN2**

| conformer | shape | relative energy (kJ/mol) |
| --- | --- | --- |
| 1 | H14-N1-C2-O3 3°; N1-C2-C4-C5 44°; hydrogen bond N1-H···N6 1.99 Å; hydrogen bond N13-H···O3 2.11 Å | 0.0 |
| 2 | H14-N1-C2-O3 0°; N1-C2-C4-C5 -109° | 1.1 |
| 3 | H14-N1-C2-O3 159°; N1-C2-C4-C5 61°; hydrogen bond N1-H···N6 2.06 Å | 4.7 |
| 4 | H14-N1-C2-O3 160°; N1-C2-C4-C5 -80° | 4.9 |
| 5 | H14-N1-C2-O3 167°; N1-C2-C4-C5 53°; hydrogen bond N1-H···N6 2.02 Å | 11.1 |

**CCc1ccc2cc([N+](=O)[O-])oc2c1**

| conformer | shape | relative energy (kJ/mol) |
| --- | --- | --- |
| 1 | C1-C2-C3-C4 -80°; C7-C8-N9-O10 0° | 0.0 |
| 2 | C1-C2-C3-C4 -172°; C7-C8-N9-O10 179° | 2.1 |

**O=C/C=C(\O)CCC(=O)O**

| conformer | shape | relative energy (kJ/mol) |
| --- | --- | --- |
| 1 | O1-C2-C3-C4 0°; C3-C4-O5-H13 0°; C3-C4-C6-C7 -113°; C4-C6-C7-C8 75°; C6-C7-C8-O9 13°; hydrogen bond O5-H···O1 1.66 Å | 0.0 |
| 2 | O1-C2-C3-C4 0°; C3-C4-O5-H13 0°; C3-C4-C6-C7 -122°; C4-C6-C7-C8 -180°; C6-C7-C8-O9 -2°; hydrogen bond O5-H···O1 1.66 Å | 0.4 |
| 3 | O1-C2-C3-C4 0°; C3-C4-O5-H13 0°; C3-C4-C6-C7 -114°; C4-C6-C7-C8 65°; C6-C7-C8-O9 -132°; hydrogen bond O5-H···O1 1.66 Å | 5.7 |
| 4 | O1-C2-C3-C4 0°; C3-C4-O5-H13 0°; C3-C4-C6-C7 -120°; C4-C6-C7-C8 -180°; C6-C7-C8-O9 106°; hydrogen bond O5-H···O1 1.66 Å | 6.5 |

18
O=C/C=C(\O)CCC(=O)O conformer 1, 0.0 kJ/mol
O 2.980 -1.659 0.327
C 2.825 -0.702 -0.440
C 1.542 -0.233 -0.880
C 0.406 -0.844 -0.446
O 0.431 -1.879 0.385
C -0.976 -0.426 -0.828
C -1.743 0.139 0.364
C -1.294 1.530 0.719
O -0.606 2.242 0.036
O -1.783 1.916 1.913
H 3.711 -0.171 -0.809
H 1.473 0.623 -1.531
H 1.389 -2.057 0.576
H -0.928 0.313 -1.623
H -1.499 -1.309 -1.197
H -2.809 0.198 0.139
H -1.644 -0.502 1.239
H -1.475 2.820 2.056

18
O=C/C=C(\O)CCC(=O)O conformer 2, 0.4 kJ/mol
O 3.102 -0.054 -2.140
C 2.228 0.778 -2.403
C 0.926 0.784 -1.798
C 0.592 -0.166 -0.880
O 1.439 -1.117 -0.511
C -0.732 -0.240 -0.198
C -0.577 -0.176 1.316
C -1.904 -0.255 2.013
O -2.978 -0.330 1.476
O -1.758 -0.229 3.353
H 2.447 1.563 -3.138
H 0.210 1.540 -2.074
H 2.273 -0.963 -1.026
H -1.211 -1.182 -0.469
H -1.373 0.564 -0.550
H -0.090 0.751 1.626
H 0.052 -0.988 1.679
H -2.648 -0.277 3.725

18
O=C/C=C(\O)CCC(=O)O conformer 3, 5.7 kJ/mol
O 1.695 -0.216 2.899
C 2.225 -0.175 1.785
C 1.523 -0.437 0.559
C 0.198 -0.751 0.584
O -0.494 -0.820 1.712
C -0.620 -1.027 -0.634
C -1.688 0.051 -0.849
C -1.111 1.407 -1.153
O -1.439 2.439 -0.634
O -0.169 1.350 -2.121
H 3.292 0.072 1.713
H 2.044 -0.385 -0.383
H 0.142 -0.605 2.443
H 0.029 -1.096 -1.503
H -1.120 -1.985 -0.493
H -2.314 -0.233 -1.696
H -2.320 0.152 0.028
H 0.125 2.259 -2.260

18
O=C/C=C(\O)CCC(=O)O conformer 4, 6.5 kJ/mol
O 0.181 3.165 -2.021
C -0.511 2.218 -2.409
C -0.495 0.918 -1.797
C 0.319 0.674 -0.732
O 1.109 1.604 -0.219
C 0.403 -0.639 -0.028
C 0.016 -0.494 1.450
C 0.113 -1.818 2.150
O 0.972 -2.145 2.924
O -0.891 -2.648 1.785
H -1.178 2.364 -3.267
H -1.124 0.135 -2.186
H 0.964 2.424 -0.760
H 1.432 -0.997 -0.094
H -0.246 -1.359 -0.523
H -1.007 -0.127 1.524
H 0.686 0.202 1.945
H -0.743 -3.476 2.259

**O=[N+]([O-])N1CCO[C@H](C2CC2)C1**

| conformer | shape | relative energy (kJ/mol) |
| --- | --- | --- |
| 1 | O1-N2-N4-C5 -24°; O7-C8-C9-C10 84° | 0.0 |
| 2 | O1-N2-N4-C5 158°; O7-C8-C9-C10 -36° | 1.1 |
| 3 | O1-N2-N4-C5 -157°; O7-C8-C9-C10 85° | 2.7 |
| 4 | O1-N2-N4-C5 24°; O7-C8-C9-C10 139° | 7.7 |
| 5 | O1-N2-N4-C5 159°; O7-C8-C9-C10 -71° | 8.3 |

**OCCNN[C@H](Nc1ncco1)n1ncc2c1CCC[C@H]2Br**

| conformer | shape | relative energy (kJ/mol) |
| --- | --- | --- |
| 1 | H23-O1-C2-C3 -42°; O1-C2-C3-N4 60°; C2-C3-N4-N5 -171°; C3-N4-N5-C6 159°; N4-N5-C6-N7 -180° | 0.0 |
| 2 | H23-O1-C2-C3 44°; O1-C2-C3-N4 -62°; C2-C3-N4-N5 179°; C3-N4-N5-C6 -156°; N4-N5-C6-N7 59°; hydrogen bond N4-H···N14 2.28 Å | 1.1 |
| 3 | H23-O1-C2-C3 173°; O1-C2-C3-N4 -59°; C2-C3-N4-N5 -62°; C3-N4-N5-C6 -120°; N4-N5-C6-N7 -176° | 1.8 |
| 4 | H23-O1-C2-C3 -46°; O1-C2-C3-N4 73°; C2-C3-N4-N5 -66°; C3-N4-N5-C6 -98°; N4-N5-C6-N7 -173° | 3.6 |
| 5 | H23-O1-C2-C3 -56°; O1-C2-C3-N4 80°; C2-C3-N4-N5 -66°; C3-N4-N5-C6 141°; N4-N5-C6-N7 46° | 10.2 |

**COC(=O)C[C@](C)(COCCCCO)c1noc(NN)n1**

| conformer | shape | relative energy (kJ/mol) |
| --- | --- | --- |
| 1 | C1-O2-C3-O4 -2°; O2-C3-C5-C6 -151°; C3-C5-C6-C7 -65°; C5-C6-C8-O9 -61°; C6-C8-O9-C10 -176° | 0.0 |
| 2 | C1-O2-C3-O4 1°; O2-C3-C5-C6 104°; C3-C5-C6-C7 -60°; C5-C6-C8-O9 61°; C6-C8-O9-C10 -180° | 1.6 |
| 3 | C1-O2-C3-O4 -3°; O2-C3-C5-C6 -85°; C3-C5-C6-C7 -59°; C5-C6-C8-O9 63°; C6-C8-O9-C10 -169° | 7.1 |
| 4 | C1-O2-C3-O4 -1°; O2-C3-C5-C6 178°; C3-C5-C6-C7 -66°; C5-C6-C8-O9 -178°; C6-C8-O9-C10 168° | 7.6 |
| 5 | C1-O2-C3-O4 1°; O2-C3-C5-C6 -165°; C3-C5-C6-C7 59°; C5-C6-C8-O9 -172°; C6-C8-O9-C10 179° | 8.6 |